Effects of one substituent, computed (gas phase, 298.15 K, ±3 kJ/mol)

**Bond dissociation enthalpy**

substituent       molecule              product                         bond dissociation enthalpy (kJ/mol)
hydroxy           CC(O)=C=O             [CH2]C(O)=C=O + [H]             329
methoxy           COC(C)=C=O            [CH2]C(=C=O)OC + [H]            339
acetoxy           CC(=O)OC(C)=C=O       [CH2]C(=C=O)OC(C)=O + [H]       345
trifluoromethoxy  CC(=C=O)OC(F)(F)F     [CH2]C(=C=O)OC(F)(F)F + [H]     378
methoxymethyl     COCC(C)=C=O           [CH2]C(=C=O)COC + [H]           381
4-methylphenyl    CC(=C=O)c1ccc(C)cc1   [CH2]C(=C=O)c1ccc(C)cc1 + [H]   382
phenyl            CC(=C=O)c1ccccc1      [CH2]C(=C=O)c1ccccc1 + [H]      382
fluoromethyl      CC(=C=O)CF            [CH2]C(=C=O)CF + [H]            384
propynyl          CC#CC(C)=C=O          [CH2]C(=C=O)C#CC + [H]          384
nitro             CC(=C=O)[N+](=O)[O-]  [CH2]C(=C=O)[N+](=O)[O-] + [H]  390
cyano             CC(=C=O)C#N           [CH2]C(=C=O)C#N + [H]           391
acetyl            CC(=O)C(C)=C=O        [CH2]C(=C=O)C(C)=O + [H]        391

substituent      molecule                      product                                bond dissociation enthalpy (kJ/mol)
ethynyl          C#CCOc1cccc(C(F)(F)F)c1       C#C[CH]Oc1cccc(C(F)(F)F)c1 + [H]       364
methoxycarbonyl  COC(=O)COc1cccc(C(F)(F)F)c1   COC(=O)[CH]Oc1cccc(C(F)(F)F)c1 + [H]   379
carbamoyl        NC(=O)COc1cccc(C(F)(F)F)c1    NC(=O)[CH]Oc1cccc(C(F)(F)F)c1 + [H]    382
mercapto         FC(F)(F)c1cccc(OCS)c1         FC(F)(F)c1cccc(O[CH]S)c1 + [H]         394
amino            NCOc1cccc(C(F)(F)F)c1         N[CH]Oc1cccc(C(F)(F)F)c1 + [H]         399
ethyl            CCCOc1cccc(C(F)(F)F)c1        CC[CH]Oc1cccc(C(F)(F)F)c1 + [H]        406
aminomethyl      NCCOc1cccc(C(F)(F)F)c1        NC[CH]Oc1cccc(C(F)(F)F)c1 + [H]        407
bromo            FC(F)(F)c1cccc(OCBr)c1        FC(F)(F)c1cccc(O[CH]Br)c1 + [H]        408
tert-butyl       CC(C)(C)COc1cccc(C(F)(F)F)c1  CC(C)(C)[CH]Oc1cccc(C(F)(F)F)c1 + [H]  408
trifluoromethyl  FC(F)(F)COc1cccc(C(F)(F)F)c1  FC(F)(F)[CH]Oc1cccc(C(F)(F)F)c1 + [H]  410
methoxy          COCOc1cccc(C(F)(F)F)c1        CO[CH]Oc1cccc(C(F)(F)F)c1 + [H]        410
hydroxy          OCOc1cccc(C(F)(F)F)c1         O[CH]Oc1cccc(C(F)(F)F)c1 + [H]         410

**Oxime formation with NO**

substituent                molecule                     product                           reaction enthalpy (kJ/mol)
4-(trifluoromethyl)phenyl  C=CC(=O)Cc1ccc(C(F)(F)F)cc1  C=CC(Cc1ccc(C(F)(F)F)cc1)=NO + O  -56
chloro                     C=CC(=O)CCl                  C=CC(CCl)=NO + O                  -55
2-furyl                    C=CC(=O)Cc1ccco1             C=CC(Cc1ccco1)=NO + O             -53
methoxycarbonyl            C=CC(=O)CC(=O)OC             C=CC(CC(=O)OC)=NO + O             -53
dimethylphosphino          C=CC(=O)CP(C)C               C=CC(CP(C)C)=NO + O               -53
trimethylsilyl             C=CC(=O)C[Si](C)(C)C         C=CC(C[Si](C)(C)C)=NO + O         -53
H                          C=CC(C)=O                    C=CC(C)=NO + O                    -51
acetoxy                    C=CC(=O)COC(C)=O             C=CC(COC(C)=O)=NO + O             -49
cyanomethyl                C=CC(=O)CCC#N                C=CC(CCC#N)=NO + O                -47
carboxymethyl              C=CC(=O)CCC(=O)O             C=CC(CCC(=O)O)=NO + O             -47
hydroxymethyl              C=CC(=O)CCO                  C=CC(CCO)=NO + O                  -45
hydroxy                    C=CC(=O)CO                   C=CC(CO)=NO + O                   -40